Isomers, calculated (gas phase, 298.15 K, from a machine-learned potential, ±1 kJ/mol):

C7H11NO3:

isomer: enthalpy above the lowest of these (kJ/mol)
C=CCN[C@H](C(=O)O)[C@@H]1CO1: 0.0
C=CCN[C@H](C(=O)O)[C@H]1CO1: 3.3

C17H31NO3S:

CO[C@H]1[C@H]2CC[C@@H]2CC[C@H](OC)[C@@H]1[C@@H]([C@H]1OCCS1)N(C)C: 0.0
CO[C@H]1[C@H]2CC[C@H]2CC[C@@H](OC)[C@@H]1[C@H]([C@@H]1OCCS1)N(C)C: 14.4
CO[C@H]1[C@H]2CC[C@H]2CC[C@H](OC)[C@@H]1[C@H]([C@@H]1OCCS1)N(C)C: 14.6
CO[C@H]1[C@H]2CC[C@@H]2CC[C@@H](OC)[C@H]1[C@@H]([C@@H]1OCCS1)N(C)C: 26.0

C12H17NS:

N[C@H]1CCCC[C@@H]1Sc1ccccc1: 0.0
N[C@H]1CCCC[C@H]1Sc1ccccc1: 3.4